# Tautomers, computed (gas phase, 298.15 K, from a machine-learned potential, ±0.02 eV)

| tautomer A | tautomer B | ΔH (A to B) (eV) | ΔG (A to B) (eV) | B at equilibrium (%) |
| --- | --- | --- | --- | --- |
| NC(=O)C=NOC(=O)C[N+](=O)[O-] | NC(=O)C=NOC(O)=C=[N+]([O-])O | 2.405 | 2.377 | <1 |
| NC(=O)C=NOC(=O)C[N+](=O)[O-] | N=C(O)C=NOC(=O)C=[N+]([O-])O | 0.972 | 0.970 | <1 |
| NC(=O)C=NOC(=O)C[N+](=O)[O-] | N=C(O)C=NOC(O)=C[N+](=O)[O-] | 0.962 | 0.996 | <1 |
| NC(=O)C=NOC(=O)C[N+](=O)[O-] | N=C(O)C=NOC(=O)C[N+](=O)[O-] | 0.628 | 0.620 | <1 |